Vibrations of CNc1ccccc1CN, C8H12N2 (computed, gas phase, harmonic)

Harmonic vibrations (cm^-1): 108, 128, 150, 217, 229, 278, 288, 324, 374, 460, 484, 533, 571, 608, 704, 744, 761, 795, 849, 859, 877, 948, 984, 1003, 1042, 1069, 1094, 1126, 1153, 1173, 1177, 1194, 1230, 1285, 1302, 1346, 1366, 1424, 1464, 1487, 1500, 1507, 1514, 1530, 1570, 1639, 1651, 1660, 2991, 3011, 3057, 3076, 3134, 3166, 3182, 3204, 3211, 3498, 3517, 3587
Zero-point energy: 5.233 eV
Entropy at 298.15 K (vibrations below 60 cm^-1 counted as 60): 393.1 J/(mol K)
Rotational constants (GHz): 1.655, 1.344, 0.779